**Conformers (calculated, isolated molecules, atoms numbered as in the SMILES, hydrogens last, ±0.4 kJ/mol)**

**N#Cc1ccc([C@H]2CC[C@H](C(F)F)CC2)cc1**

| conformer | shape | energy above the lowest (kJ/mol) |
| --- | --- | --- |
| 1 | C5-C6-C7-C8 -62°; C9-C10-C11-F12 177°; C6 on C7 equatorial; C11 on C10 equatorial | 0.0 |
| 2 | C5-C6-C7-C8 -178°; C9-C10-C11-F12 178°; C6 on C7 axial; C11 on C10 axial | 17.9 |
| 3 | C5-C6-C7-C8 119°; C9-C10-C11-F12 58°; C6 on C7 axial; C11 on C10 axial | 26.6 |
| 4 | C5-C6-C7-C8 -68°; C9-C10-C11-F12 -63° | 28.2 |
| 5 | C5-C6-C7-C8 115°; C9-C10-C11-F12 55° | 30.3 |

**C#C[C@@H](Cl)CCC(C)=O**

| conformer | shape | energy above the lowest (kJ/mol) |
| --- | --- | --- |
| 1 | C2-C3-C5-C6 179°; C3-C5-C6-C7 -66°; C5-C6-C7-C8 176° | 0.0 |
| 2 | C2-C3-C5-C6 57°; C3-C5-C6-C7 66°; C5-C6-C7-C8 -176° | 0.9 |
| 3 | C2-C3-C5-C6 57°; C3-C5-C6-C7 68°; C5-C6-C7-C8 180° | 1.1 |
| 4 | C2-C3-C5-C6 -59°; C3-C5-C6-C7 178°; C5-C6-C7-C8 178° | 2.3 |
| 5 | C2-C3-C5-C6 176°; C3-C5-C6-C7 -177°; C5-C6-C7-C8 -177° | 4.8 |

**C1C[C@@H]2[C@@H]3NCN[C@@H]3CN[C@H]2C1**

| conformer | shape | energy above the lowest (kJ/mol) |
| --- | --- | --- |
| 1 | C2 on C3 equatorial; N5 on C4 axial; N7 on C8 equatorial; C12 on C11 equatorial | 0.0 |
| 2 | C2 on C3 equatorial; N5 on C4 axial; N7 on C8 equatorial; C12 on C11 equatorial | 3.8 |

**C1C[C@@H]2[C@@H]3NCN[C@H]3CN[C@@H]2C1**

| conformer | shape | energy above the lowest (kJ/mol) |
| --- | --- | --- |
| 1 | C2 on C3 axial; N5 on C4 equatorial; N7 on C8 equatorial; C12 on C11 equatorial | 0.0 |
| 2 | C2 on C3 axial; N5 on C4 equatorial; N7 on C8 equatorial; C12 on C11 equatorial | 3.1 |
| 3 | differs in other angles | 11.7 |
| 4 | differs in other angles | 25.2 |

**C1C[C@@H]2[C@@H]3NCN[C@H]3CN[C@H]2C1**

| conformer | shape | energy above the lowest (kJ/mol) |
| --- | --- | --- |
| 1 | differs in other angles | 0.0 |
| 2 | differs in other angles | 3.4 |

**CCOC(=O)NCC(N)=O**

| conformer | shape | energy above the lowest (kJ/mol) |
| --- | --- | --- |
| 1 | C1-C2-O3-C4 84°; C2-O3-C4-O5 1°; O3-C4-N6-C7 -178°; C4-N6-C7-C8 81°; N6-C7-C8-N9 -68°; hydrogen bond N9-H···O5 2.06 Å | 0.0 |
| 2 | C1-C2-O3-C4 83°; C2-O3-C4-O5 4°; O3-C4-N6-C7 -180°; C4-N6-C7-C8 -81°; N6-C7-C8-N9 66°; hydrogen bond N9-H···O5 2.05 Å | 0.2 |
| 3 | C1-C2-O3-C4 178°; C2-O3-C4-O5 1°; O3-C4-N6-C7 179°; C4-N6-C7-C8 -81°; N6-C7-C8-N9 68°; hydrogen bond N9-H···O5 2.06 Å | 0.2 |